Calculated tautomeric equilibria (gas phase, 298.15 K, ±2 kJ/mol)

{"tautomer_a": "C=CC(N)C(=O)NCBr", "tautomer_b": "C=CC(N)C(O)=NCBr", "delta_h_a_to_b_kj_per_mol": 59.8, "delta_g_a_to_b_kj_per_mol": 59.0, "b_at_equilibrium": "<1"}
{"tautomer_a": "C=CC(N)C(=O)NCBr", "tautomer_b": "C=CC(N)=C(O)NCBr", "delta_h_a_to_b_kj_per_mol": 57.9, "delta_g_a_to_b_kj_per_mol": 59.2, "b_at_equilibrium": "<1"}
{"tautomer_a": "C=CC(N)C(=O)NCBr", "tautomer_b": "C=CC(=N)C(O)NCBr", "delta_h_a_to_b_kj_per_mol": 82.1, "delta_g_a_to_b_kj_per_mol": 82.3, "b_at_equilibrium": "<1"}
{"tautomer_a": "C=CC(N)C(=O)NCC", "tautomer_b": "C=CC(=N)C(O)NCC", "delta_h_a_to_b_kj_per_mol": 81.6, "delta_g_a_to_b_kj_per_mol": 82.2, "b_at_equilibrium": "<1"}
{"tautomer_a": "C=CC(N)C(=O)NCC", "tautomer_b": "C=CC(N)=C(O)NCC", "delta_h_a_to_b_kj_per_mol": 68.4, "delta_g_a_to_b_kj_per_mol": 69.8, "b_at_equilibrium": "<1"}
{"tautomer_a": "C=CC(N)C(=O)NCC", "tautomer_b": "C=CC(N)C(O)=NCC", "delta_h_a_to_b_kj_per_mol": 58.4, "delta_g_a_to_b_kj_per_mol": 58.8, "b_at_equilibrium": "<1"}
{"tautomer_a": "C=CC(N)C(=O)NCC#N", "tautomer_b": "C=CC(N)C(O)=NCC#N", "delta_h_a_to_b_kj_per_mol": 48.4, "delta_g_a_to_b_kj_per_mol": 49.5, "b_at_equilibrium": "<1"}
{"tautomer_a": "C=CC(N)C(=O)NCC#N", "tautomer_b": "C=CC(N)=C(O)NCC#N", "delta_h_a_to_b_kj_per_mol": 65.6, "delta_g_a_to_b_kj_per_mol": 67.4, "b_at_equilibrium": "<1"}
{"tautomer_a": "C=CC(N)C(=O)NCC#N", "tautomer_b": "C=CC(=N)C(O)NCC#N", "delta_h_a_to_b_kj_per_mol": 75.3, "delta_g_a_to_b_kj_per_mol": 76.4, "b_at_equilibrium": "<1"}
{"tautomer_a": "C=CC(N)C(=O)NCC(=O)OC", "tautomer_b": "C=CC(=N)C(O)NC=C(O)OC", "delta_h_a_to_b_kj_per_mol": 190.0, "delta_g_a_to_b_kj_per_mol": 194.6, "b_at_equilibrium": "<1"}
{"tautomer_a": "C=CC(N)C(=O)NCC(=O)OC", "tautomer_b": "C=CC(N)=C(O)NCC(=O)OC", "delta_h_a_to_b_kj_per_mol": 69.9, "delta_g_a_to_b_kj_per_mol": 74.5, "b_at_equilibrium": "<1"}
{"tautomer_a": "C=CC(N)C(=O)NCC(=O)OC", "tautomer_b": "C=CC(N)C(O)=NC=C(O)OC", "delta_h_a_to_b_kj_per_mol": 139.0, "delta_g_a_to_b_kj_per_mol": 139.8, "b_at_equilibrium": "<1"}
{"tautomer_a": "C=CC(N)C(=O)NCC(=O)OC", "tautomer_b": "C=CC(N)C(=O)NC=C(O)OC", "delta_h_a_to_b_kj_per_mol": 99.4, "delta_g_a_to_b_kj_per_mol": 101.7, "b_at_equilibrium": "<1"}
{"tautomer_a": "C=CC(N)C(=O)NCC(C)(C)C", "tautomer_b": "C=CC(N)=C(O)NCC(C)(C)C", "delta_h_a_to_b_kj_per_mol": 70.2, "delta_g_a_to_b_kj_per_mol": 71.3, "b_at_equilibrium": "<1"}
{"tautomer_a": "C=CC(N)C(=O)NCC(C)(C)C", "tautomer_b": "C=CC(=N)C(O)NCC(C)(C)C", "delta_h_a_to_b_kj_per_mol": 96.6, "delta_g_a_to_b_kj_per_mol": 95.4, "b_at_equilibrium": "<1"}
{"tautomer_a": "C=CC(N)C(=O)NCC(C)(C)C", "tautomer_b": "C=CC(N)C(O)=NCC(C)(C)C", "delta_h_a_to_b_kj_per_mol": 58.0, "delta_g_a_to_b_kj_per_mol": 57.4, "b_at_equilibrium": "<1"}
{"tautomer_a": "C=CC(N)C(=O)NCC(C)C", "tautomer_b": "C=CC(N)C(O)=NCC(C)C", "delta_h_a_to_b_kj_per_mol": 58.7, "delta_g_a_to_b_kj_per_mol": 59.6, "b_at_equilibrium": "<1"}
{"tautomer_a": "C=CC(N)C(=O)NCC(C)C", "tautomer_b": "C=CC(=N)C(O)NCC(C)C", "delta_h_a_to_b_kj_per_mol": 83.2, "delta_g_a_to_b_kj_per_mol": 83.5, "b_at_equilibrium": "<1"}
{"tautomer_a": "C=CC(N)C(=O)NCC(C)C", "tautomer_b": "C=CC(N)=C(O)NCC(C)C", "delta_h_a_to_b_kj_per_mol": 77.1, "delta_g_a_to_b_kj_per_mol": 78.3, "b_at_equilibrium": "<1"}